## Computed enthalpies of isomers (isolated molecules, 298.15 K)

### C13H18N2O (±1.1 kJ/mol)

{"isomer": "CC(=O)N[C@@H]1CC[C@@H](c2ccc(N)cc2)C1", "enthalpy_above_the_lowest_of_these_kj_per_mol": 1}
{"isomer": "CC(=O)N[C@@H]1CC[C@H](c2ccc(N)cc2)C1", "enthalpy_above_the_lowest_of_these_kj_per_mol": 0}

### C6H3ClN2S (±1.9 kJ/mol)

{"isomer": "Clc1cccc2nnsc12", "enthalpy_above_the_lowest_of_these_kj_per_mol": 38}
{"isomer": "Clc1ccc2csnc2n1", "enthalpy_above_the_lowest_of_these_kj_per_mol": 0}

### C5H8FNO (±0.8 kJ/mol)

{"isomer": "CC(=O)/C=N\\CCF", "enthalpy_above_the_lowest_of_these_kj_per_mol": 25}
{"isomer": "CC(=O)/C=N/CCF", "enthalpy_above_the_lowest_of_these_kj_per_mol": 0}

### C6H10O5S (±0.9 kJ/mol)

{"isomer": "CO[C@@H]1C[C@H](S(C)(=O)=O)C(=O)O1", "enthalpy_above_the_lowest_of_these_kj_per_mol": 9}
{"isomer": "CO[C@@H]1C[C@@H](S(C)(=O)=O)C(=O)O1", "enthalpy_above_the_lowest_of_these_kj_per_mol": 0}